Heats of reaction (calculated, gas phase, 298.15 K, ±4 kJ/mol)

| reaction | type | reaction enthalpy (kJ/mol) |
| --- | --- | --- |
| O=C(Cc1ccccc1)OCC1CC1 + nitric acid (O[N+](=O)[O-]) -> O=C(Cc1ccccc1[N+](=O)[O-])OCC1CC1 + water (O) | nitration of the aromatic ring with nitric acid | -123 |
| O=C(Cc1ccccc1)OCC1CC1 + nitric acid (O[N+](=O)[O-]) -> O=C(Cc1ccc([N+](=O)[O-])cc1)OCC1CC1 + water (O) | nitration of the aromatic ring with nitric acid | -130 |
| O=C(Cc1ccccc1)OCCc1ccccc1 + nitric acid (O[N+](=O)[O-]) -> O=C(Cc1ccccc1)OCCc1ccc([N+](=O)[O-])cc1 + water (O) | nitration of the aromatic ring with nitric acid | -135 |
| O=C(Cc1ccccc1)OCCc1ccccc1 + chlorine (ClCl) -> O=C(OCCc1ccccc1)C(Cl)c1ccccc1 + hydrogen chloride (Cl) | chlorination of a saturated carbon | -107 |
| O=C(Cc1ccccc1)OCCl + water (O) -> carboxymethylbenzene (O=C(O)Cc1ccccc1) + OCCl | hydrolysis of the C(=O)-O bond | 4 |
| O=C(Cc1ccccc1)OCCl + chlorine (ClCl) -> O=C(Cc1ccccc1)OC(Cl)Cl + hydrogen chloride (Cl) | chlorination of a saturated carbon | -107 |
| O=C(Cc1ccccc1)OCF + nitric acid (O[N+](=O)[O-]) -> O=C(Cc1ccc([N+](=O)[O-])cc1)OCF + water (O) | nitration of the aromatic ring with nitric acid | -126 |
| O=C(Cc1ccccc1)OCF + chlorine (ClCl) -> O=C(OCF)C(Cl)c1ccccc1 + hydrogen chloride (Cl) | chlorination of a saturated carbon | -104 |